Calculated enthalpies of isomers (gas phase, 298.15 K)

C13H13NOS (±1.1 kJ/mol)

isomer: relative enthalpy (kJ/mol)
- O/N=C(/Cc1ccccc1)Cc1cccs1: 0.0
- O/N=C(\Cc1ccccc1)Cc1cccs1: 0.6

C10H9BrO3 (±3 kJ/mol)

- O=C(CBr)OC(=O)Cc1ccccc1: 0.0
- COC(=O)c1cccc(C(=O)CBr)c1: 13.8
- CC(=O)OCC(=O)c1cccc(Br)c1: 13.8
- CC(=O)Oc1cccc(C(=O)CBr)c1: 14.9
- COc1ccc(C(=O)CC(=O)Br)cc1: 65.9
- O=C(CBr)C(=O)COc1ccccc1: 130.1

C6H10OS (±1.5 kJ/mol)

- CS/C=C\CC(C)=O: 0.0
- C=C(C)/C=C/[S@](C)=O: 101.1
- C=CO[C@H](C=C)SC: 104.1
- C=CC/C=C/[S@](C)=O: 130.3
- C[S@](=O)/C=C/C1CC1: 148.5

C7H15ClN2O (±0.9 kJ/mol)

- CO[C@H]1CCN[C@@](Cl)(CN)C1: 0.0
- CO[C@H]1CCN[C@](Cl)(CN)C1: 25.2